Calculated bonds broken and formed (isolated molecules, 298.15 K, bond dissociation enthalpies in kJ/mol, machine-learned potential, ±2 kJ/mol):

CCCS(=O)(=O)NCCO + hydrogen bromide, Br → OCCBr + CCCS(N)(=O)=O; broken C-N in CCCS(=O)(=O)NCCO 377, Br-H in hydrogen bromide, Br 365; formed C-Br in OCCBr 303, N-H in CCCS(N)(=O)=O 443; ΔH 742 - 746 = -4 kJ/mol